**Reaction enthalpies from bond strengths (calculated, gas phase, 298.15 K, bond dissociation enthalpies in kcal/mol, ±0.4 kcal/mol)**

C=C=CC#N + bromine (BrBr) -> N#CC=C=CBr + hydrogen bromide (Br)
Broken: C-H in C=C=CC#N 88.1, Br-Br in bromine (BrBr) 46.0
Formed: C-Br in N#CC=C=CBr 53.2, H-Br in hydrogen bromide (Br) 87.2
ΔH = 134.1 - 140.4 = -6.3 kcal/mol